Reaction enthalpies from bond strengths, calculated (isolated molecules, 298.15 K, bond dissociation enthalpies in kJ/mol, ±3 kJ/mol):

CSc1ccc2ccc(C(=O)O)cc2n1 + Cl (hydrogen chloride) → O=C(O)c1ccc2ccc(SCCl)nc2c1 + [H][H] (hydrogen); broken C-H in CSc1ccc2ccc(C(=O)O)cc2n1 396.6, Cl-H in Cl (hydrogen chloride) 431.1; formed C-Cl in O=C(O)c1ccc2ccc(SCCl)nc2c1 314.6, H-H in [H][H] (hydrogen) 435.4; ΔH 827.7 - 750.0 = 77.7 kJ/mol